Reaction thermochemistry, calculated (isolated molecules, 298.15 K, ±1.8 to 4 kJ/mol)

reaction: type | reaction enthalpy (kJ/mol)
C[Si](C)(C)COCc1ccncc1 + O[N+](=O)[O-] → C[Si](C)(C)COCc1ccnc([N+](=O)[O-])c1 + O: nitration of the aromatic ring with nitric acid | -121
C[Si](C)(C)COCc1ccncc1 + ClCl → C[Si](C)(C)COCc1ccncc1Cl + Cl: chlorination of the aromatic ring | -123
C[Si](C)(C)COCc1ccncc1 + O[N+](=O)[O-] → C[Si](C)(C)COCc1ccncc1[N+](=O)[O-] + O: nitration of the aromatic ring with nitric acid | -115
C[Si](C)(C)COCc1ccncc1 + C → COC[Si](C)(C)C + Cc1ccncc1: exchange of groups with methane | 19
C[Si](C)(C)COCc1ccncc1 + ClCl → C[Si](C)(C)COCc1ccnc(Cl)c1 + Cl: chlorination of the aromatic ring | -130
C[Si](C)(C)COCc1ccncc1 + ClCl → C[Si](C)(C)COC(Cl)c1ccncc1 + Cl: chlorination of a saturated carbon | -138
C[Si](C)(C)COCc1ccncc1 + ClCl → C[Si](C)(C)C(Cl)OCc1ccncc1 + Cl: chlorination of a saturated carbon | -144
Cc1ccc(COCP(C)C)cc1 + ClCl → Cc1ccc(COCP(C)C)c(Cl)c1 + Cl: chlorination of the aromatic ring | -123
Cc1ccc(COCP(C)C)cc1 + C → COCP(C)C + Cc1ccc(C)cc1: exchange of groups with methane | 22
Cc1ccc(COCP(C)C)cc1 + O[N+](=O)[O-] → Cc1ccc(COCP(C)C)cc1[N+](=O)[O-] + O: nitration of the aromatic ring with nitric acid | -122
Cc1ccc(COCP(C)C)cc1 + O[N+](=O)[O-] → Cc1ccc(COCP(C)C)c([N+](=O)[O-])c1 + O: nitration of the aromatic ring with nitric acid | -121
Cc1ccc(COCP(C)C)cc1 + ClCl → CP(C)COCc1ccc(CCl)cc1 + Cl: chlorination of a saturated carbon | -114
Cc1ccc(COCP(C)C)cc1 + ClCl → Cc1ccc(COCP(C)C)cc1Cl + Cl: chlorination of the aromatic ring | -127
Cc1ccc(COCP(C)C)cc1 + ClCl → Cc1ccc(C(Cl)OCP(C)C)cc1 + Cl: chlorination of a saturated carbon | -140
ClCOCBr + O → OCOCBr + Cl: exchange of chlorine for hydroxyl | 1
ClCOCBr + ClCl → ClCOC(Cl)Br + Cl: chlorination of a saturated carbon | -104
ClCOCBr + ClCl → ClC(Cl)OCBr + Cl: chlorination of a saturated carbon | -106
ClCOCBr + N → NCOCCl + Br: exchange of bromine for amino | -1
ClCOCBr + Cl → ClCOCCl + Br: exchange of bromine for chlorine | 7
ClCOCCc1ccccc1 + C → CCOCCl + Cc1ccccc1: exchange of groups with methane | 11
ClCOCCc1ccccc1 + C → CCc1ccccc1 + COCCl: exchange of groups with methane | 24
ClCOCCc1ccccc1 + ClCl → ClCOC(Cl)Cc1ccccc1 + Cl: chlorination of a saturated carbon | -139
ClCOCCc1ccccc1 + O[N+](=O)[O-] → O=[N+]([O-])c1cccc(CCOCCl)c1 + O: nitration of the aromatic ring with nitric acid | -128
ClCOCCc1ccccc1 + ClCl → ClC(Cl)OCCc1ccccc1 + Cl: chlorination of a saturated carbon | -119
ClCOCCc1ccccc1 + O[N+](=O)[O-] → O=[N+]([O-])c1ccccc1CCOCCl + O: nitration of the aromatic ring with nitric acid | -120
ClCOCCc1ccccc1 + ClCl → ClCOCCc1ccccc1Cl + Cl: chlorination of the aromatic ring | -126
ClCOCCc1ccccc1 + O → OCOCCc1ccccc1 + Cl: exchange of chlorine for hydroxyl | 6
ClCOCCl + ClCl → ClCOC(Cl)Cl + Cl: chlorination of a saturated carbon | -106
ClCOCCl + O → OCOCCl + Cl: exchange of chlorine for hydroxyl | 2
FC(F)(F)COCC(F)(F)F + C → CC(F)(F)F + COCC(F)(F)F: exchange of groups with methane | -2
FC(F)(F)COCC(F)(F)F + C → CCOCC(F)(F)F + FC(F)F: exchange of groups with methane | 18
FC(F)(F)COCC(F)(F)F + ClCl → FC(F)(F)COC(Cl)C(F)(F)F + Cl: chlorination of a saturated carbon | -115